## Conformers of C[Si](C)(C)c1cc(C2CC2)[nH]n1 (calculated, isolated molecules, atoms numbered as in the SMILES, hydrogens last, machine-learned potential, ±0.004 eV)

| conformer | shape | relative energy (eV) |
| --- | --- | --- |
| 1 | C1-Si2-C5-C6 160°; C6-C7-C8-C9 -90° | 0.000 |
| 2 | C1-Si2-C5-C6 -180°; C6-C7-C8-C9 -35° | 0.010 |